**Reaction thermochemistry, calculated (gas phase, 298.15 K, machine-learned potential, ±0.7 kcal/mol)**

| reaction | type | reaction enthalpy (kcal/mol) | Gibbs energy of reaction (kcal/mol) |
| --- | --- | --- | --- |
| CCC1CC(C(F)(F)F)CCC1=O + methanol, CO -> CCC1CC(C(F)(F)F)CCC1(O)OC | addition of methanol to the carbonyl group | -8.9 | 4.8 |
| CCC1CC(C(N)=O)CCC1=O + hydrogen, [H][H] -> CCC1CC(C(N)=O)CCC1O | hydrogenation of the C=O bond | -14.9 | -6.2 |
| CCC1CC(C2CC2)CCC1=O + methane, C -> ethane, CC + CC1CC(C2CC2)CCC1=O | exchange of groups with methane | 2.3 | 1.4 |
| CCC1CC(C=O)CCC1=O + water, O -> CCC1CC(C(O)O)CCC1=O | hydration of the carbonyl group | -7.1 | 4.0 |